**Calculated vibrations (isolated molecules, harmonic)**

CO[C@@H]1CSCC[C@@H]1/N=C\[C@H]1N[C@H]2CCN[C@]23CNCC[C@@H]13, C16H28N4OS:

Vibrational wavenumbers, cm⁻¹: 17, 24, 38, 51, 68, 82, 95, 120, 152, 161, 179, 202, 222, 252, 272, 292, 301, 321, 329, 343, 350, 379, 393, 413, 456, 470, 495, 526, 536, 558, 578, 614, 627, 665, 672, 682, 697, 740, 762, 781, 817, 828, 837, 856, 891, 896, 906, 924, 938, 945, 960, 963, 974, 991, 1008, 1022, 1032, 1035, 1052, 1058, 1082, 1085, 1088, 1094, 1120, 1138, 1147, 1154, 1154, 1165, 1170, 1185, 1187, 1193, 1212, 1219, 1227, 1228, 1249, 1254, 1264, 1276, 1292, 1296, 1310, 1313, 1325, 1330, 1331, 1336, 1342, 1347, 1350, 1370, 1372, 1380, 1394, 1402, 1412, 1417, 1420, 1441, 1458, 1466, 1472, 1478, 1481, 1483, 1493, 1496, 1497, 1502, 1511, 1528, 1536, 1692, 2943, 2955, 2959, 2976, 2993, 3000, 3002, 3023, 3039, 3040, 3042, 3044, 3049, 3058, 3072, 3087, 3088, 3094, 3095, 3100, 3110, 3110, 3113, 3115, 3138, 3518, 3550, 3551
Zero-point energy: 1166 kJ/mol
Entropy at 298.15 K (vibrations below 60 cm^-1 counted as 60): 617.0 J/(mol K)
Rotational constants (GHz): 0.500, 0.151, 0.129

CO[C@@H]1CSCO[C@H](OC(=O)c2ccccn2)C1, C12H15NO4S:

Vibrational wavenumbers, cm⁻¹: 22, 26, 42, 58, 75, 96, 128, 146, 160, 196, 210, 223, 276, 289, 312, 344, 384, 408, 438, 440, 458, 486, 541, 589, 622, 629, 710, 720, 731, 757, 797, 835, 837, 856, 882, 926, 946, 949, 981, 990, 1010, 1017, 1020, 1021, 1064, 1089, 1114, 1120, 1137, 1153, 1164, 1183, 1184, 1210, 1228, 1262, 1273, 1283, 1294, 1312, 1322, 1338, 1345, 1374, 1387, 1423, 1432, 1471, 1472, 1479, 1482, 1504, 1505, 1508, 1516, 1621, 1636, 1783, 3001, 3007, 3054, 3064, 3065, 3070, 3113, 3116, 3135, 3138, 3144, 3178, 3197, 3213, 3226
Zero-point energy: 694 kJ/mol
Entropy at 298.15 K (vibrations below 60 cm^-1 counted as 60): 555.6 J/(mol K)
Rotational constants (GHz): 0.848, 0.164, 0.157

CO[C@@H]1CSN[C@@]1(OC)/C(=N\O)NC(C)=O, C8H15N3O4S:

Vibrational wavenumbers, cm⁻¹: 25, 45, 65, 84, 100, 117, 143, 154, 164, 179, 201, 204, 213, 238, 261, 295, 321, 334, 359, 372, 411, 419, 454, 507, 526, 569, 588, 612, 678, 718, 730, 751, 774, 787, 870, 911, 939, 971, 1003, 1037, 1042, 1064, 1069, 1112, 1147, 1152, 1164, 1184, 1188, 1200, 1227, 1237, 1248, 1257, 1328, 1361, 1391, 1398, 1417, 1432, 1464, 1480, 1482, 1484, 1489, 1497, 1503, 1510, 1515, 1527, 1694, 1763, 3004, 3029, 3042, 3065, 3066, 3079, 3125, 3143, 3143, 3149, 3156, 3176, 3538, 3572, 3851
Zero-point energy: 654 kJ/mol
Entropy at 298.15 K (vibrations below 60 cm^-1 counted as 60): 558.0 J/(mol K)
Rotational constants (GHz): 0.701, 0.338, 0.325